Enthalpies of isomers (computed, isolated molecules, 298.15 K, from a machine-learned potential, ±0.3 kcal/mol)

C14H18N4S

| isomer | ΔH relative to the lowest isomer listed (kcal/mol) |
| --- | --- |
| N#C[C@]12CCCC[C@H](Sc3ncncn3)[C@@H]1CCC2 | 2.1 |
| N#C[C@]12CCCC[C@@H](Sc3ncncn3)[C@H]1CCC2 | 0.8 |
| N#C[C@]12CCCC[C@@H](Sc3ncncn3)[C@@H]1CCC2 | 0.5 |
| N#C[C@]12CCCC[C@H](Sc3ncncn3)[C@H]1CCC2 | 0.0 |

C3H6BrFN2O

| isomer | ΔH relative to the lowest isomer listed (kcal/mol) |
| --- | --- |
| N[C@H](Br)C(=O)NCF | 5.0 |
| O=C(NCF)NCBr | 0.0 |